Relaxed molecules: computed positions (Å); atoms in the order of the SMILES, hydrogens last

Cc1ccc([C@H]2C(=O)OC[C@H]2C(F)(F)F)cc1

Positions:
C1 -2.850 1.496 2.699
C2 -1.689 1.069 1.847
C3 -0.990 1.995 1.075
C4 0.104 1.609 0.311
C5 0.527 0.282 0.297
C6 1.702 -0.111 -0.572
C7 2.470 -1.266 0.063
O8 3.238 -1.222 0.974
O9 2.143 -2.432 -0.559
C10 1.213 -2.199 -1.622
C11 1.363 -0.714 -1.944
C12 0.190 -0.140 -2.695
F13 0.111 -0.700 -3.913
F14 -0.983 -0.350 -2.097
F15 0.325 1.178 -2.872
C16 -0.161 -0.646 1.074
C17 -1.256 -0.255 1.834
H18 -2.510 1.804 3.688
H19 -3.561 0.683 2.831
H20 -3.372 2.340 2.252
H21 -1.303 3.031 1.071
H22 0.628 2.345 -0.284
H23 2.372 0.739 -0.667
H24 0.206 -2.436 -1.277
H25 1.480 -2.848 -2.450
H26 2.223 -0.578 -2.601
H27 0.159 -1.680 1.106
H28 -1.780 -0.992 2.431

CC(C)CC(=S)OCC(F)F

Positions:
C1 0.774 -0.666 -1.569
C2 1.578 -0.987 -0.317
C3 3.067 -0.775 -0.556
C4 1.132 -0.133 0.880
C5 -0.322 -0.326 1.190
S6 -0.942 -1.623 1.957
O7 -1.045 0.691 0.706
C8 -2.459 0.621 0.834
C9 -2.995 1.847 0.147
F10 -2.768 1.772 -1.186
F11 -4.338 1.882 0.333
H12 0.875 0.389 -1.832
H13 -0.288 -0.875 -1.435
H14 1.127 -1.259 -2.411
H15 1.407 -2.032 -0.047
H16 3.266 0.262 -0.833
H17 3.421 -1.409 -1.368
H18 3.650 -1.005 0.334
H19 1.309 0.922 0.659
H20 1.712 -0.415 1.757
H21 -2.747 0.616 1.885
H22 -2.846 -0.277 0.355
H23 -2.565 2.778 0.514

C=CC[C@H](CC(C)C)OC(C)=O

Positions:
C1 -1.607 3.458 -0.957
C2 -0.436 2.824 -0.928
C3 -0.204 1.470 -1.521
C4 0.206 0.439 -0.477
C5 0.439 -0.933 -1.076
C6 0.811 -2.019 -0.068
C7 2.073 -1.669 0.713
C8 0.981 -3.350 -0.789
O9 -0.874 0.315 0.474
C10 -0.723 0.920 1.666
C11 -1.965 0.760 2.492
O12 0.276 1.495 2.017
H13 -2.470 3.016 -1.438
H14 -1.731 4.433 -0.507
H15 0.408 3.285 -0.426
H16 -1.108 1.123 -2.026
H17 0.595 1.519 -2.265
H18 1.085 0.789 0.060
H19 -0.462 -1.234 -1.617
H20 1.240 -0.842 -1.816
H21 -0.017 -2.115 0.639
H22 2.910 -1.503 0.030
H23 1.948 -0.773 1.319
H24 2.348 -2.486 1.380
H25 0.079 -3.619 -1.340
H26 1.806 -3.295 -1.502
H27 1.201 -4.153 -0.086
H28 -2.165 -0.298 2.649
H29 -2.812 1.183 1.956
H30 -1.834 1.262 3.444

C[S@](=O)C1=CCC[C@@H]1c1cccs1

Positions:
C1 -0.717 0.737 2.469
S2 -1.276 -0.946 2.177
O3 -0.679 -1.777 3.248
C4 -0.350 -1.261 0.699
C5 0.629 -2.167 0.660
C6 1.161 -2.333 -0.738
C7 0.077 -1.657 -1.598
C8 -0.648 -0.656 -0.660
C9 -0.161 0.757 -0.797
C10 -0.872 1.851 -1.208
C11 -0.097 3.046 -1.233
C12 1.192 2.834 -0.843
S13 1.469 1.190 -0.440
H14 0.364 0.724 2.582
H15 -1.016 1.376 1.640
H16 -1.198 1.057 3.391
H17 0.985 -2.697 1.531
H18 1.303 -3.379 -1.006
H19 2.132 -1.842 -0.838
H20 -0.642 -2.410 -1.918
H21 0.472 -1.164 -2.484
H22 -1.721 -0.639 -0.863
H23 -1.917 1.798 -1.477
H24 -0.480 4.011 -1.525
H25 1.992 3.550 -0.769

CCc1ccc(CN)o1

Positions:
C1 -0.872 2.926 -1.119
C2 0.177 2.116 -0.375
C3 -0.139 0.664 -0.364
C4 -1.177 -0.072 -0.835
C5 -0.892 -1.438 -0.498
C6 0.300 -1.434 0.148
C7 1.139 -2.493 0.772
N8 1.290 -2.401 2.225
O9 0.774 -0.154 0.237
H10 -1.853 2.812 -0.660
H11 -0.946 2.607 -2.158
H12 -0.616 3.984 -1.108
H13 0.264 2.468 0.656
H14 1.159 2.260 -0.832
H15 -2.038 0.307 -1.357
H16 -1.492 -2.306 -0.709
H17 0.698 -3.458 0.527
H18 2.137 -2.476 0.334
H19 1.712 -1.512 2.461
H20 0.375 -2.401 2.658

CP(C)c1cccc(/C=C\[N+](=O)[O-])c1

Positions:
C1 1.996 2.649 0.117
P2 2.393 0.879 0.429
C3 2.455 0.293 -1.307
C4 0.735 0.310 0.950
C5 0.235 0.770 2.176
C6 -1.002 0.349 2.643
C7 -1.759 -0.547 1.897
C8 -1.289 -1.006 0.667
C9 -2.116 -1.953 -0.088
C10 -2.238 -2.127 -1.405
N11 -1.570 -1.314 -2.413
O12 -1.531 -0.102 -2.271
O13 -1.103 -1.929 -3.365
C14 -0.034 -0.586 0.215
H15 1.740 3.138 1.056
H16 1.167 2.759 -0.582
H17 2.879 3.141 -0.288
H18 1.567 0.571 -1.876
H19 2.586 -0.787 -1.341
H20 3.329 0.745 -1.776
H21 0.827 1.450 2.775
H22 -1.372 0.708 3.592
H23 -2.719 -0.886 2.265
H24 -2.712 -2.635 0.506
H25 -2.808 -2.921 -1.856
H26 0.344 -0.973 -0.721

CO[C@H](CC=O)Cc1ccc([N+](=O)[O-])cc1

Positions:
C1 -2.909 -0.481 -0.480
O2 -1.716 -1.214 -0.296
C3 -0.709 -0.884 -1.237
C4 -0.878 -1.709 -2.505
C5 -0.039 -1.239 -3.660
O6 0.700 -0.284 -3.622
C7 0.632 -1.148 -0.562
C8 0.905 -0.151 0.527
C9 0.429 -0.352 1.823
C10 0.641 0.596 2.815
C11 1.333 1.751 2.488
N12 1.560 2.760 3.530
O13 2.178 3.767 3.219
O14 1.116 2.533 4.646
C15 1.819 1.986 1.212
C16 1.597 1.026 0.234
H17 -3.604 -0.809 0.287
H18 -2.727 0.591 -0.370
H19 -3.356 -0.664 -1.460
H20 -0.775 0.180 -1.491
H21 -0.645 -2.761 -2.312
H22 -1.919 -1.695 -2.839
H23 -0.141 -1.827 -4.589
H24 1.418 -1.098 -1.313
H25 0.604 -2.160 -0.155
H26 -0.116 -1.257 2.053
H27 0.282 0.455 3.822
H28 2.355 2.899 1.004
H29 1.967 1.190 -0.769

C#CC/C=C/C=C\[N+](=O)[O-]

Positions:
C1 1.253 -2.910 0.952
C2 0.156 -2.604 0.564
C3 -1.166 -2.209 0.087
C4 -1.291 -0.749 -0.245
C5 -0.309 0.156 -0.127
C6 -0.556 1.537 -0.484
C7 0.253 2.605 -0.445
N8 1.633 2.598 -0.006
O9 2.199 3.687 -0.030
O10 2.154 1.552 0.356
H11 2.221 -3.183 1.296
H12 -1.914 -2.465 0.841
H13 -1.423 -2.796 -0.798
H14 -2.266 -0.439 -0.605
H15 0.666 -0.134 0.229
H16 -1.555 1.759 -0.842
H17 -0.052 3.594 -0.740